Bond dissociation enthalpy by substituent, calculated (isolated molecules, 298.15 K, ±2 kJ/mol)

substituent: molecule, product, bond dissociation enthalpy (kJ/mol)
nitro: O=[N+]([O-])COCOCS, [O]C[N+](=O)[O-] + [CH2]OCS, 380.5
mercapto: SCOCOCS, [O]CS + [CH2]OCS, 373.1
H: COCOCS, C[O] + [CH2]OCS, 375.0
4-cyanophenyl: N#Cc1ccc(COCOCS)cc1, N#Cc1ccc(C[O])cc1 + [CH2]OCS, 375.8
difluoromethyl: FC(F)COCOCS, [O]CC(F)F + [CH2]OCS, 377.4
vinyl: C=CCOCOCS, C=CC[O] + [CH2]OCS, 375.8

acetamido: CC(=O)NCNc1cccc(N)c1, CC(=O)NC[NH] + Nc1c[c]ccc1, 428.7
acetyl: CC(=O)CNc1cccc(N)c1, CC(=O)C[NH] + Nc1c[c]ccc1, 423.4
cyclopropyl: Nc1cccc(NCC2CC2)c1, Nc1c[c]ccc1 + [NH]CC1CC1, 421.4
methyl: CCNc1cccc(N)c1, CC[NH] + Nc1c[c]ccc1, 419.6
acetoxy: CC(=O)OCNc1cccc(N)c1, CC(=O)OC[NH] + Nc1c[c]ccc1, 435.9
hydroxymethyl: Nc1cccc(NCCO)c1, Nc1c[c]ccc1 + [NH]CCO, 416.5
tert-butyl: CC(C)(C)CNc1cccc(N)c1, CC(C)(C)C[NH] + Nc1c[c]ccc1, 415.2
aminomethyl: NCCNc1cccc(N)c1, [NH]CCN + Nc1c[c]ccc1, 422.2